# Computed bond dissociation enthalpies of NNc1snnc1CCl (gas phase, 298.15 K, machine-learned potential, ±0.5 kcal/mol)

| bond | radicals formed | bond dissociation enthalpy (kcal/mol) |
| --- | --- | --- |
| C-C | NNc1[c]nns1 + [CH2]Cl | 107.5 |
| C-N | [NH]N + ClCc1[c]snn1 | 91.0 |
| C-H | NNc1snnc1[CH]Cl + hydrogen atom, [H] | 89.3 |
| N-H | [NH]Nc1snnc1CCl + hydrogen atom, [H] | 82.1 |
| N-H | N[N]c1snnc1CCl + hydrogen atom, [H] | 75.1 |
| C-Cl | [CH2]c1nnsc1NN + chlorine atom, [Cl] | 73.7 |
| N-N | amino radical, [NH2] + [NH]c1snnc1CCl | 54.1 |